Computed bonds broken and formed (isolated molecules, 298.15 K, bond dissociation enthalpies in kJ/mol, from a machine-learned potential, ±3 kJ/mol)

Nc1c[nH]c2cc(C(F)(F)F)ccc12 + OO → Oc1c[nH]c2cc(C(F)(F)F)ccc12 + NO; broken C-N in Nc1c[nH]c2cc(C(F)(F)F)ccc12 447, O-O in OO 210; formed C-O in Oc1c[nH]c2cc(C(F)(F)F)ccc12 472, N-O in NO 266; ΔH 657 - 738 = -81 kJ/mol